Bond strengths (calculated, isolated molecules, 298.15 K, ±2 kJ/mol):

**N#Cc1cc(C2CC2)cc([N+](=O)[O-])c1**

bond,radicals formed,bond dissociation enthalpy (kJ/mol)
C-N,N#Cc1c[c]cc(C2CC2)c1 + O=[N+][O-],302
C-H,N#Cc1cc([C]2CC2)cc([N+](=O)[O-])c1 + [H],411
C-H,N#Cc1cc(C2[CH]C2)cc([N+](=O)[O-])c1 + [H],456
C-H,N#Cc1[c]c(C2CC2)cc([N+](=O)[O-])c1 + [H],480
C-C,N#Cc1c[c]cc([N+](=O)[O-])c1 + [CH]1CC1,483
C-H,N#Cc1cc(C2CC2)[c]c([N+](=O)[O-])c1 + [H],483
C-H,N#Cc1[c]c([N+](=O)[O-])cc(C2CC2)c1 + [H],493
C-C,[C]#N + O=[N+]([O-])c1c[c]cc(C2CC2)c1,553

**N#Cc1cc(C=O)cc(C(=O)O)c1**

bond,radicals formed,bond dissociation enthalpy (kJ/mol)
C-H,N#Cc1cc([C]=O)cc(C(=O)O)c1 + [H],384
C-C,N#Cc1c[c]cc(C(=O)O)c1 + [CH]=O,411
C-C,N#Cc1c[c]cc(C=O)c1 + O=[C]O,443
C-O,N#Cc1cc([C]=O)cc(C=O)c1 + [OH],463
O-H,N#Cc1cc(C=O)cc(C([O])=O)c1 + [H],466
C-H,N#Cc1cc(C=O)[c]c(C(=O)O)c1 + [H],482
C-H,N#Cc1[c]c(C=O)cc(C(=O)O)c1 + [H],484
C-H,N#Cc1[c]c(C(=O)O)cc(C=O)c1 + [H],485
C-C,[C]#N + O=Cc1c[c]cc(C(=O)O)c1,551

**N#Cc1cc(F)cc(C(=O)O)c1**

bond,radicals formed,bond dissociation enthalpy (kJ/mol)
C-C,N#Cc1c[c]cc(F)c1 + O=[C]O,444
C-O,N#Cc1cc(F)cc([C]=O)c1 + [OH],462
O-H,N#Cc1cc(F)cc(C([O])=O)c1 + [H],465
C-H,N#Cc1[c]c(C(=O)O)cc(F)c1 + [H],488
C-H,N#Cc1cc(F)[c]c(C(=O)O)c1 + [H],490
C-H,N#Cc1[c]c(F)cc(C(=O)O)c1 + [H],491
C-F,N#Cc1c[c]cc(C(=O)O)c1 + [F],526
C-C,[C]#N + O=C(O)c1c[c]cc(F)c1,552